Computed conformers (gas phase, atoms numbered as in the SMILES, hydrogens last, ±0.004 eV)

CC(C)(C)CC#CCCO:

conformer: shape | relative energy (eV)
1: C1-C2-C5-C6 -61°; C7-C8-C9-O10 -59°; C8-C9-O10-H26 54° | 0.000
2: C1-C2-C5-C6 61°; C7-C8-C9-O10 180°; C8-C9-O10-H26 -179° | 0.058
3: C1-C2-C5-C6 -61°; C7-C8-C9-O10 180°; C8-C9-O10-H26 -180° | 0.061
4: C1-C2-C5-C6 179°; C7-C8-C9-O10 178°; C8-C9-O10-H26 68° | 0.064
5: C1-C2-C5-C6 60°; C7-C8-C9-O10 -179°; C8-C9-O10-H26 -69° | 0.066

CC(C)(C)CC#CCS:

1: C1-C2-C5-C6 60°; C7-C8-S9-H23 -57° | 0.000
2: C1-C2-C5-C6 61°; C7-C8-S9-H23 57° | 0.009
3: C1-C2-C5-C6 -61°; C7-C8-S9-H23 179° | 0.028
4: C1-C2-C5-C6 179°; C7-C8-S9-H23 180° | 0.034